# Computed vibrations (isolated molecules, harmonic)

## COC(=N)COC(F)(F)F, C4H6F3NO2

Frequencies (harmonic, cm-1): 20, 52, 116, 129, 154, 190, 243, 299, 372, 438, 481, 561, 626, 635, 638, 718, 886, 894, 940, 1020, 1050, 1130, 1138, 1187, 1200, 1228, 1273, 1274, 1309, 1369, 1448, 1493, 1494, 1509, 1510, 1739, 3064, 3072, 3128, 3146, 3179, 3528
Zero-point energy: 71.3 kcal/mol
Entropy at 298.15 K (vibrations below 60 cm^-1 counted as 60): 417.5 J/(mol K)
Rotational constants (GHz): 3.572, 0.582, 0.552

## CC[C@H]1C(=O)NC(=O)[C@H]1CC#N, C8H10N2O2

Frequencies (harmonic, cm-1): 45, 66, 104, 124, 142, 197, 218, 238, 267, 347, 371, 375, 435, 485, 606, 609, 644, 649, 727, 736, 780, 838, 903, 912, 935, 968, 1033, 1062, 1112, 1120, 1164, 1191, 1241, 1251, 1276, 1304, 1337, 1354, 1366, 1373, 1380, 1399, 1428, 1479, 1501, 1507, 1516, 1802, 1843, 2300, 3022, 3048, 3050, 3079, 3081, 3100, 3123, 3126, 3143, 3622
Zero-point energy: 110.7 kcal/mol
Entropy at 298.15 K (vibrations below 60 cm^-1 counted as 60): 444.1 J/(mol K)
Rotational constants (GHz): 1.140, 0.839, 0.543

## CP(C)C(=O)C(=O)CF, C5H8FO2P

Frequencies (harmonic, cm-1): 40, 63, 107, 122, 155, 160, 196, 222, 246, 264, 316, 366, 412, 564, 650, 686, 740, 772, 832, 858, 909, 917, 978, 1002, 1134, 1219, 1263, 1318, 1333, 1419, 1465, 1466, 1474, 1477, 1484, 1691, 1788, 3040, 3043, 3062, 3113, 3124, 3132, 3145, 3159
Zero-point energy: 78.5 kcal/mol
Entropy at 298.15 K (vibrations below 60 cm^-1 counted as 60): 438.4 J/(mol K)
Rotational constants (GHz): 2.762, 0.784, 0.657

## CN[C@H]1C[N@]1[C@](c1cccnc1)(C(F)(F)F)S(C)(=O)=O, C11H14F3N3O2S

Frequencies (harmonic, cm-1): 44, 51, 62, 80, 95, 102, 128, 130, 158, 178, 190, 200, 224, 244, 264, 272, 277, 290, 318, 329, 365, 377, 390, 406, 464, 484, 504, 539, 544, 564, 617, 625, 688, 709, 725, 740, 771, 804, 821, 854, 901, 944, 949, 969, 976, 982, 996, 1014, 1036, 1042, 1067, 1081, 1090, 1136, 1154, 1156, 1158, 1174, 1194, 1209, 1218, 1226, 1239, 1264, 1275, 1285, 1317, 1344, 1370, 1385, 1402, 1447, 1454, 1464, 1472, 1501, 1506, 1510, 1522, 1549, 1616, 1635, 3023, 3066, 3101, 3124, 3139, 3170, 3178, 3194, 3208, 3217, 3224, 3232, 3242, 3552
Zero-point energy: 160.9 kcal/mol
Entropy at 298.15 K (vibrations below 60 cm^-1 counted as 60): 590.4 J/(mol K)
Rotational constants (GHz): 0.463, 0.281, 0.273

## CN[C@H]1C[N@]1[C@@](c1cccnc1)(C(F)(F)F)S(C)(=O)=O, C11H14F3N3O2S

Frequencies (harmonic, cm-1): 30, 45, 57, 80, 96, 118, 120, 151, 155, 187, 206, 220, 230, 247, 265, 278, 298, 302, 319, 336, 354, 377, 391, 405, 450, 489, 513, 534, 559, 565, 622, 636, 696, 725, 729, 745, 763, 814, 822, 864, 909, 936, 953, 960, 978, 995, 1000, 1024, 1034, 1042, 1064, 1076, 1096, 1137, 1153, 1160, 1161, 1175, 1182, 1194, 1214, 1232, 1243, 1264, 1268, 1298, 1309, 1347, 1378, 1396, 1407, 1453, 1460, 1466, 1472, 1499, 1501, 1513, 1526, 1546, 1613, 1635, 3023, 3070, 3101, 3124, 3137, 3171, 3179, 3184, 3207, 3210, 3217, 3239, 3242, 3549
Zero-point energy: 161.1 kcal/mol
Entropy at 298.15 K (vibrations below 60 cm^-1 counted as 60): 585.3 J/(mol K)
Rotational constants (GHz): 0.395, 0.323, 0.276

## CN[C@H]1C[N@@]1[C@](c1cccnc1)(C(F)(F)F)S(C)(=O)=O, C11H14F3N3O2S

Frequencies (harmonic, cm-1): 34, 47, 57, 64, 93, 106, 123, 132, 162, 174, 197, 204, 232, 247, 262, 262, 280, 287, 298, 322, 359, 373, 402, 453, 474, 482, 500, 538, 564, 566, 602, 625, 694, 724, 736, 770, 798, 814, 828, 899, 932, 938, 958, 964, 976, 983, 990, 1012, 1041, 1046, 1065, 1079, 1106, 1133, 1149, 1156, 1162, 1172, 1196, 1207, 1218, 1224, 1234, 1260, 1269, 1279, 1348, 1360, 1375, 1385, 1414, 1449, 1455, 1461, 1465, 1490, 1504, 1512, 1518, 1528, 1617, 1638, 2990, 3057, 3067, 3090, 3137, 3143, 3166, 3178, 3204, 3208, 3210, 3238, 3258, 3526
Zero-point energy: 160.9 kcal/mol
Entropy at 298.15 K (vibrations below 60 cm^-1 counted as 60): 591.1 J/(mol K)
Rotational constants (GHz): 0.399, 0.337, 0.268